# Calculated tautomeric equilibria (isolated molecules, 298.15 K, machine-learned potential, ±0.6 kcal/mol)

tautomer A: tautomer B, ΔH (A to B) (kcal/mol), ΔG (A to B) (kcal/mol), B at equilibrium (%)
- CC(=O)Nc1cccnc1OC(C)=O: C=C(O)Oc1ncccc1NC(C)=O, 19.4, 20.5, <1
- CC(=O)Nc1cccnc1OC(C)=O: C=C(O)Nc1cccnc1OC(C)=O, 24.1, 25.3, <1
- CC(=O)Nc1cccnc1OC(C)=O: C=C(O)Nc1cccnc1OC(=C)O, 44.6, 46.3, <1
- CC(=O)Nc1cccnc1OC(C)=O: CC(=O)Oc1ncccc1N=C(C)O, 9.3, 10.2, <1
- CC(=O)Nc1cccnc1OO: C=C(O)Nc1cccnc1OO, 25.1, 25.8, <1
- CC(=O)Nc1cccnc1OO: CC(O)=Nc1cccnc1OO, 11.0, 11.8, <1
- CC(=O)Nc1cccnc1OS(=O)(=O)O: C=C(O)Nc1cccnc1OS(=O)(=O)O, 25.2, 25.8, <1
- CC(=O)Nc1cccnc1OS(=O)(=O)O: CC(O)=Nc1cccnc1OS(=O)(=O)O, 10.3, 11.3, <1
- CC(=O)Nc1cccnc1O[N+](=O)[O-]: CC(O)=Nc1cccnc1O[N+](=O)[O-], 10.2, 10.9, <1
- CC(=O)Nc1cccnc1O[N+](=O)[O-]: C=C(O)Nc1cccnc1O[N+](=O)[O-], 24.9, 25.7, <1